## Geometry and vibrations of C=CCOCOCC(F)F, C6H10F2O2, calculated (gas phase, Å, at the energy minimum)

20
C=CCOCOCC(F)F C6H10F2O2
C 0.252 2.744 -1.831
C 0.230 2.683 -0.501
C 0.789 1.537 0.280
O -0.200 0.934 1.117
C -1.130 0.177 0.403
O -0.579 -0.998 -0.130
C -0.147 -1.894 0.867
C 0.292 -3.153 0.172
F 0.867 -3.979 1.086
F -0.773 -3.807 -0.348
H 0.679 1.942 -2.419
H -0.148 3.594 -2.365
H -0.212 3.486 0.077
H 1.221 0.793 -0.393
H 1.564 1.879 0.963
H -1.524 0.724 -0.453
H -1.922 -0.062 1.115
H 0.695 -1.491 1.432
H -0.957 -2.138 1.562
H 1.003 -2.971 -0.632

Frequencies (harmonic, cm-1): 28, 30, 51, 89, 120, 151, 216, 259, 352, 414, 424, 452, 502, 583, 634, 666, 923, 929, 956, 961, 994, 1004, 1026, 1084, 1120, 1142, 1164, 1180, 1184, 1217, 1266, 1304, 1316, 1336, 1359, 1385, 1407, 1440, 1463, 1473, 1505, 1512, 1522, 1694, 3026, 3043, 3046, 3087, 3108, 3110, 3112, 3143, 3165, 3238
Zero-point energy: 101.4 kcal/mol
Entropy at 298.15 K (vibrations below 60 cm^-1 counted as 60): 438.9 J/(mol K)
Rotational constants (GHz): 3.067, 0.496, 0.480